## Computed geometry and vibrations (gas phase, Å, at the energy minimum)

### C=C[C@@H]1C[C@H]1CC, C7H12

19
C=C[C@@H]1C[C@H]1CC C7H12
C 0.1565 -0.9172 -0.1351
H 1.2673 2.3457 0.3157
H 0.7310 -0.9997 2.0135
C 0.9115 1.5658 -0.3617
C -1.4418 -2.4404 1.0479
H -0.7888 -2.5588 1.9015
C 0.2349 0.4817 0.4316
H -1.7806 -1.6238 -0.8394
H -0.8980 2.6012 -0.9421
C 1.0366 -0.6269 1.0482
C -0.0119 2.1720 -1.4101
H -0.3456 1.4102 -2.1148
H 0.6680 -1.0374 -1.0831
H 2.1040 -0.6197 0.8818
H 1.7979 1.1468 -0.8447
H 0.4853 2.9606 -1.9733
H -2.3925 -2.9520 1.0759
C -1.0933 -1.6975 -0.0028
H -0.6404 0.7896 0.9909

Vibrational wavenumbers, cm⁻¹: 66, 99, 141, 216, 277, 291, 380, 438, 542, 652, 766, 805, 833, 909, 918, 929, 972, 1000, 1017, 1050, 1069, 1104, 1114, 1130, 1141, 1211, 1232, 1297, 1328, 1341, 1373, 1415, 1439, 1466, 1492, 1506, 1507, 1514, 1690, 3026, 3034, 3062, 3109, 3115, 3134, 3143, 3146, 3149, 3155, 3235, 3242
Zero-point energy: 449.9 kJ/mol
Entropy at 298.15 K (vibrations below 60 cm^-1 counted as 60): 367.0 J/(mol K)
Rotational constants (GHz): 5.573, 1.482, 1.278

### C=C[C@@H]1C[C@@H]1CCl, C6H9Cl

16
C=C[C@@H]1C[C@@H]1CCl C6H9Cl
H -0.4545 1.1674 2.0839
C -0.0930 1.3225 -0.6976
C 0.0304 -0.0650 -1.2711
H -1.8554 -0.9988 -1.6949
H 0.1301 -0.2250 3.1472
C 0.8814 -0.1978 1.1829
H 0.2132 2.1568 -1.3093
H 1.4743 -1.0920 1.3392
H 0.4652 -0.1566 -2.2564
H 1.9714 0.5891 -0.5125
C 0.9628 0.3940 -0.1727
H -1.4487 -0.9028 0.0312
Cl -0.4243 -2.7297 -1.0253
H -0.9479 1.5130 -0.0650
C -1.0496 -1.0478 -0.9684
C 0.1445 0.2728 2.1886

Vibrational wavenumbers, cm⁻¹: 61, 93, 172, 250, 284, 355, 462, 539, 673, 743, 788, 832, 866, 912, 938, 982, 994, 1022, 1068, 1101, 1114, 1140, 1149, 1221, 1255, 1296, 1328, 1399, 1426, 1463, 1489, 1502, 1690, 3093, 3146, 3148, 3152, 3154, 3162, 3179, 3237, 3240
Zero-point energy: 353.6 kJ/mol
Entropy at 298.15 K (vibrations below 60 cm^-1 counted as 60): 363.8 J/(mol K)
Rotational constants (GHz): 3.306, 1.454, 1.173

### C=C[C@@H]1C[C@H]1Cc1ccccc1, C12H14

26
C=C[C@@H]1C[C@H]1Cc1ccccc1 C12H14
H -0.2443 -4.2571 1.6291
H -2.3617 2.7978 0.3003
C 0.9112 0.1191 0.5169
C 0.1196 -3.5816 0.8675
H -1.4462 1.4535 -1.7027
C 0.3043 -2.2359 1.1658
C 0.7758 -1.3466 0.2010
H -2.0910 5.0319 1.2037
C -1.2330 4.4584 0.8863
H 0.2653 -5.1032 -0.6412
H 0.7295 2.8190 0.0248
H -1.2460 0.5257 0.5975
C -0.2565 2.3798 -0.0641
H -0.2590 4.9189 0.9855
H 1.4334 -1.1597 -1.8330
C 0.4060 -4.0576 -0.4069
H 0.3575 1.3167 -1.9215
H 1.7630 0.5408 -0.0220
C 1.0626 -1.8362 -1.0733
C 0.8800 -3.1807 -1.3769
H 1.1101 0.2454 1.5832
H 1.1090 -3.5443 -2.3688
H 0.0831 -1.8699 2.1607
C -1.3689 3.2286 0.3884
C -0.3334 0.8875 0.1393
C -0.4704 1.4496 -1.2398

Vibrational wavenumbers, cm⁻¹: 24, 44, 62, 104, 190, 214, 255, 326, 342, 410, 422, 446, 508, 586, 629, 674, 711, 760, 807, 819, 857, 874, 881, 914, 917, 936, 963, 986, 1004, 1013, 1019, 1020, 1049, 1052, 1070, 1096, 1113, 1143, 1173, 1198, 1216, 1226, 1235, 1253, 1301, 1323, 1335, 1349, 1363, 1422, 1471, 1487, 1492, 1507, 1533, 1633, 1654, 1692, 3030, 3076, 3136, 3137, 3148, 3148, 3155, 3168, 3170, 3185, 3194, 3206, 3228, 3240
Zero-point energy: 588.1 kJ/mol
Entropy at 298.15 K (vibrations below 60 cm^-1 counted as 60): 438.8 J/(mol K)
Rotational constants (GHz): 2.956, 0.390, 0.368